Conformers of NCc1cccc2[nH]nnc12 (calculated, gas phase, atoms numbered as in the SMILES, hydrogens last, machine-learned potential, ±0.004 eV):

conformer: shape | energy above the lowest (eV)
1: H12-N1-C2-C3 62°; N1-C2-C3-C4 120° | 0.000
2: H12-N1-C2-C3 72°; N1-C2-C3-C4 16° | 0.041
3: H12-N1-C2-C3 177°; N1-C2-C3-C4 92° | 0.121

19
NCc1cccc2[nH]nnc12 conformer 1, 0.000 eV
N 2.3543 1.6163 -0.5636
C 1.5339 0.7361 -1.3904
C 0.2653 0.2502 -0.7407
C -0.9942 0.4937 -1.2508
C -2.1706 0.0395 -0.6092
C -2.1349 -0.6752 0.5694
C -0.8587 -0.9235 1.0905
N -0.3912 -1.5684 2.1910
N 0.9592 -1.5226 2.2425
N 1.3901 -0.8722 1.2140
C 0.3047 -0.4788 0.4625
H 2.6511 1.1147 0.2644
H 1.8020 2.4022 -0.2454
H 1.2810 1.2572 -2.3136
H 2.1483 -0.1221 -1.6644
H -1.0888 1.0511 -2.1735
H -3.1276 0.2630 -1.0592
H -3.0366 -1.0178 1.0543
H -0.8872 -2.0434 2.9222

19
NCc1cccc2[nH]nnc12 conformer 2, 0.041 eV
N -1.7214 1.0789 2.2615
C -0.3604 1.0784 1.7351
C -0.2723 0.3434 0.4262
C -1.3678 0.0238 -0.3503
C -1.2375 -0.6566 -1.5833
C -0.0143 -1.0429 -2.0897
C 1.0962 -0.7192 -1.3007
N 2.4355 -0.9130 -1.4211
N 3.0965 -0.4033 -0.3563
N 2.2370 0.1173 0.4540
C 0.9790 -0.0500 -0.0819
H -1.9607 0.1575 2.6043
H -1.7834 1.7074 3.0499
H -0.0634 2.1153 1.5677
H 0.3836 0.6532 2.4152
H -2.3491 0.3098 -0.0016
H -2.1327 -0.8789 -2.1471
H 0.0739 -1.5618 -3.0324
H 2.9614 -1.3592 -2.1495

19
NCc1cccc2[nH]nnc12 conformer 3, 0.121 eV
N -1.6825 -1.0071 -2.0288
C -0.3744 -1.4285 -1.5222
C -0.0499 -0.6549 -0.2784
C -0.3619 -1.1203 0.9841
C -0.1118 -0.3632 2.1508
C 0.4664 0.8882 2.0995
C 0.7928 1.3570 0.8217
N 1.3712 2.4910 0.3486
N 1.4821 2.4493 -1.0006
N 0.9923 1.3341 -1.4236
C 0.5465 0.6159 -0.3359
H -1.8926 -1.4849 -2.8948
H -2.4066 -1.2552 -1.3671
H -0.3130 -2.4983 -1.2949
H 0.3657 -1.2023 -2.2881
H -0.8124 -2.0995 1.0859
H -0.3806 -0.7810 3.1107
H 0.6574 1.4623 2.9938
H 1.7112 3.2972 0.8390